Tautomeric equilibria (computed, gas phase, 298.15 K, ±0.5 kcal/mol)

tautomer A: tautomer B; ΔH (A to B) (kcal/mol); ΔG (A to B) (kcal/mol)
CC(C)=C1N=CC=C(C(F)(F)F)N1: CC(C)c1nccc(C(F)(F)F)n1; -23.1; -21.9
NC(O)=CO[N+](=O)[O-]: NC(=O)CO[N+](=O)[O-]; -21.1; -20.8
N=C(O)CO[N+](=O)[O-]: NC(=O)CO[N+](=O)[O-]; -12.0; -12.4
C=C(O)c1cccc2ccc(C(=N)O)cc12: CC(=O)c1cccc2ccc(C(N)=O)cc12; -23.9; -24.4
CC(=O)c1cccc2ccc(C(=N)O)cc12: CC(=O)c1cccc2ccc(C(N)=O)cc12; -12.3; -12.6
C=C(O)c1cccc2ccc(C(N)=O)cc12: CC(=O)c1cccc2ccc(C(N)=O)cc12; -12.0; -12.1
NC(=O)C1C=C(C=C(O)O)N=N1: NC(=O)c1cc(CC(=O)O)n[nH]1; -41.6; -42.5
NC(O)=C1C=C(CC(=O)O)N=N1: NC(=O)c1cc(CC(=O)O)n[nH]1; -23.3; -24.6
N=C(O)C1C=C(C=C(O)O)N=N1: NC(=O)c1cc(CC(=O)O)n[nH]1; -55.2; -56.3
N=C(O)c1cc(C=C(O)O)n[nH]1: NC(=O)c1cc(CC(=O)O)n[nH]1; -28.4; -29.6
OC(O)=CC1OC1c1ccncc1: O=C(O)CC1OC1c1ccncc1; -19.0; -19.1
CC(O)=NC1C=CC2=CC=CC21: CC(=O)NC1C=CC2=CC=CC21; -12.7; -13.1
C=C(O)NC1C=CC2=CC=CC21: CC(=O)NC1C=CC2=CC=CC21; -24.1; -25.0